Relaxed molecules, computed positions (bohr). Atoms in no particular order

atom x y z
H1 1.071 -3.921 2.409
O2 3.314 3.073 1.474
C3 2.468 1.053 0.911
H4 -1.655 -3.180 -1.070
O5 3.608 -1.147 1.437
C6 -0.002 0.560 -0.483
H7 2.681 -2.810 -7.789
S8 -2.652 1.007 1.589
C9 1.120 -2.485 -3.814
H10 -4.059 4.530 3.705
C11 0.166 -2.236 -1.236
H12 -2.854 5.338 0.657
H13 -0.707 4.669 3.198
H14 -0.225 1.842 -2.071
C15 1.956 -2.652 -5.924
H16 3.281 -4.706 -0.032
C17 -2.531 4.240 2.359
O18 -2.156 -0.460 3.815
O19 -4.881 0.533 0.132
C20 2.051 -3.257 0.732

Bonds of each atom but hydrogen, with their lengths:
O2: C3 2.261
C3: O2 2.261, O5 2.533, C6 2.879
O5: C3 2.533, C20 2.715
C6: C3 2.879, S8 3.393, C11 2.900, H14 2.053
S8: C6 3.393, C17 3.326, O18 2.712, O19 2.705
C9: C11 2.760, C15 2.276
C11: H4 2.058, C6 2.900, C9 2.760, C20 2.910
C15: H7 2.007, C9 2.276
C17: S8 3.326, H10 2.057, H12 2.051, H13 2.053
O18: S8 2.712
O19: S8 2.705
C20: H1 2.053, O5 2.715, C11 2.910, H16 2.048

Double bonds: O2=C3, S8=O18, S8=O19
Triple bond: C9#C15

SMILES: C#C[C@H]1COC(=O)[C@@H]1S(C)(=O)=O

Atoms in the order of the SMILES: C15, C9, C11, C20, O5, C3, O2, C6, S8, C17, O18, O19

atom x y z
O1 -1.109 2.455 3.893
H2 2.153 3.081 -0.604
C3 0.392 -2.381 -2.599
H4 2.531 -3.345 0.753
O5 -3.153 3.722 5.156
C6 0.914 1.561 0.047
C7 -1.243 2.836 1.383
C8 -0.030 0.068 -2.172
C9 1.865 -4.184 -0.999
H10 1.965 0.422 1.389
H11 -1.154 1.126 -3.513
H12 -0.414 -3.171 -4.308
O13 -2.906 4.067 0.428
H14 -4.030 4.451 3.693
H15 3.504 -4.887 -2.030
H16 0.711 -5.821 -0.518

Bonds of each atom but hydrogen, with their lengths:
O1: O5 2.716, C7 2.542
C3: C8 2.522, C9 2.825, H12 2.048
O5: O1 2.716, H14 1.855
C6: H2 2.066, C7 2.840, C8 2.836, H10 2.050
C7: O1 2.542, C6 2.840, O13 2.279
C8: C3 2.522, C6 2.836, H11 2.045
C9: C3 2.825, H4 2.054, H15 2.060, H16 2.060
O13: C7 2.279

Double bonds: C3=C8, C7=O13

C3=C8 Z: C9 and C6 on the same side

SMILES: C/C=C\CC(=O)OO

Atoms in the order of the SMILES: C9, C3, C8, C6, C7, O13, O1, O5

atom x y z
H1 -0.251 -2.336 -3.676
C2 2.418 1.986 1.000
C3 -1.789 -1.798 -2.446
O4 4.684 2.535 -2.795
C5 2.300 1.941 -3.499
H6 -3.707 2.967 1.369
C7 4.810 -0.950 3.743
C8 0.557 2.210 -1.221
H9 7.751 -1.129 6.852
C10 -5.888 -2.684 -0.671
C11 -1.704 0.494 -1.150
H12 3.579 -1.827 0.084
C13 6.377 -1.025 5.392
H14 6.513 2.543 0.619
N15 -9.766 -5.642 -0.207
C16 -3.866 -3.383 -2.211
H17 -0.109 4.169 -1.282
H18 -3.932 -5.156 -3.219
H19 1.773 3.023 2.654
H20 4.666 5.279 -0.026
C21 2.925 -0.769 1.735
H22 1.172 -1.656 2.353
O23 1.769 1.339 -5.610
C24 -8.033 -4.320 -0.418
C25 4.744 3.224 -0.165
H26 -7.407 0.157 1.800
C27 -5.831 -0.385 0.621
C28 -3.747 1.182 0.370

Bonds of each atom but hydrogen, with their lengths:
C2: C8 2.906, H19 2.056, C21 2.896, C25 2.881
C3: H1 2.042, C11 2.634, C16 2.623
O4: C5 2.556, C25 2.719
C5: O4 2.556, C8 2.881, O23 2.258
C7: C13 2.276, C21 2.760
C8: C2 2.906, C5 2.881, C11 2.839, H17 2.070
C10: C16 2.636, C24 2.710, C27 2.638
C11: C3 2.634, C8 2.839, C28 2.638
C13: C7 2.276, H9 2.008
N15: C24 2.190
C16: C3 2.623, C10 2.636, H18 2.041
C21: C2 2.896, C7 2.760, H12 2.067, H22 2.060
O23: C5 2.258
C24: C10 2.710, N15 2.190
C25: C2 2.881, O4 2.719, H14 2.051, H20 2.061
C27: C10 2.638, H26 2.041, C28 2.619
C28: H6 2.046, C11 2.638, C27 2.619

Double bond: C5=O23
Triple bonds: C7#C13, N15#C24
Aromatic bonds: C3:C11, C3:C16, C10:C16, C10:C27, C11:C28, C27:C28

SMILES: C#CC[C@H]1COC(=O)[C@H]1c1ccc(C#N)cc1

Atoms in the order of the SMILES: C13, C7, C21, C2, C25, O4, C5, O23, C8, C11, C3, C16, C10, C24, N15, C27, C28

atom x y z
O1 0.463 -0.403 -6.360
H2 2.325 -1.212 -1.776
C3 0.583 2.137 5.186
H4 -0.939 2.355 -1.487
H5 1.514 -2.914 2.533
H6 -3.300 0.085 -1.835
H7 3.307 1.573 2.136
H8 1.842 3.333 6.264
S9 -0.526 -4.700 -1.948
C10 -1.320 0.480 -2.279
O11 -0.270 3.195 2.848
C12 0.378 -1.361 1.785
H13 -1.549 -1.602 2.488
H14 -2.393 2.060 -5.989
C15 1.422 1.079 2.779
C16 -1.069 0.720 -5.092
H17 -0.006 -4.484 -4.411
H18 -0.855 1.148 6.251
C19 0.400 -1.492 -1.098

Bonds of each atom but hydrogen, with their lengths:
O1: C16 2.284
C3: H8 2.044, O11 2.704, C15 2.760, H18 2.045
S9: H17 2.527, C19 3.445
C10: H4 2.071, H6 2.067, C16 2.834, C19 2.871
O11: C3 2.704, C15 2.710
C12: H5 2.064, H13 2.065, C15 2.834, C19 2.886
C15: C3 2.760, H7 2.052, O11 2.710, C12 2.834
C16: O1 2.284, C10 2.834, H14 2.086
C19: H2 2.060, S9 3.445, C10 2.871, C12 2.886

Double bond: O1=C16

C19 [C@H]: H2, S9, C12 anticlockwise seen from C10

SMILES: O=CC[C@H](S)C[C@@H]1CO1

Atoms in the order of the SMILES: O1, C16, C10, C19, S9, C12, C15, C3, O11

atom x y z
H1 -1.633 4.459 -3.561
C2 -0.825 1.163 0.354
C3 -4.673 1.759 -2.572
C4 3.317 -6.529 1.235
H5 3.168 -4.669 4.698
H6 5.762 -3.862 2.789
H7 -4.442 5.944 -2.241
S8 -0.865 -1.819 1.681
C9 1.605 1.959 -0.017
H10 2.058 3.776 -0.826
C11 -3.219 2.476 -0.229
H12 -3.854 0.308 -3.749
H13 5.455 0.434 0.631
C14 -3.325 4.251 -2.444
N15 2.967 -8.318 0.034
C16 3.741 -4.255 2.762
C17 3.439 0.159 0.775
C18 2.381 -1.981 1.748
H19 -6.708 1.750 -2.460
H20 -4.350 2.992 1.394

Bonds of each atom but hydrogen, with their lengths:
C2: S8 3.264, C9 2.584, C11 2.792
C3: C11 2.849, H12 2.040, C14 2.836, H19 2.038
C4: N15 2.183, C16 2.772
S8: C2 3.264, C18 3.251
C9: C2 2.584, H10 2.040, C17 2.689
C11: C2 2.792, C3 2.849, C14 2.840, H20 2.044
C14: H1 2.038, C3 2.836, H7 2.038, C11 2.840
N15: C4 2.183
C16: C4 2.772, H5 2.061, H6 2.059, C18 2.837
C17: C9 2.689, H13 2.040, C18 2.578
C18: S8 3.251, C16 2.837, C17 2.578

Triple bond: C4#N15
Aromatic bonds: C2:S8, C2:C9, S8:C18, C9:C17, C17:C18

SMILES: N#CCc1ccc(C2CC2)s1

Atoms in the order of the SMILES: N15, C4, C16, C18, C17, C9, C2, C11, C14, C3, S8

atom x y z
C1 2.403 1.797 -1.557
C2 1.169 -1.992 1.248
Cl3 -4.068 1.894 -2.373
H4 4.180 0.946 -2.131
H5 2.089 -0.999 2.797
O6 -1.194 -3.008 2.129
C7 -3.144 -1.499 1.435
Cl8 3.095 3.830 1.047
H9 1.703 2.993 -3.070
H10 -1.803 2.298 1.393
H11 0.128 -1.306 -2.611
C12 0.467 -0.200 -0.900
H13 2.334 -3.570 0.643
C14 -2.062 0.772 0.033
O15 -5.293 -1.953 1.917

Bonds of each atom but hydrogen, with their lengths:
C1: H4 2.052, Cl8 3.375, H9 2.052, C12 2.858
C2: H5 2.057, O6 2.719, C12 2.884, H13 2.053
Cl3: C14 3.327
O6: C2 2.719, C7 2.561
C7: O6 2.561, C14 2.880, O15 2.249
Cl8: C1 3.375
C12: C1 2.858, C2 2.884, H11 2.065, C14 2.866
C14: Cl3 3.327, C7 2.880, H10 2.060, C12 2.866
O15: C7 2.249

Double bond: C7=O15

C12 [C@H]: H11, C1, C14 anticlockwise seen from C2

SMILES: O=C1OC[C@H](CCl)[C@H]1Cl

Atoms in the order of the SMILES: O15, C7, O6, C2, C12, C1, Cl8, C14, Cl3

atom x y z
O1 -1.322 3.537 2.090
H2 -4.869 -0.118 2.804
H3 -3.463 0.949 5.605
C4 -3.130 -0.172 3.907
C5 3.721 -0.868 -4.507
H6 2.638 2.849 0.055
H7 3.376 -1.180 -6.498
H8 5.485 -1.560 -3.737
C9 2.049 0.340 -3.060
N10 0.665 -0.201 1.348
H11 -1.996 0.422 -3.060
H12 -0.591 3.342 -3.698
C13 -1.168 1.252 2.362
N14 -2.450 -2.804 4.381
H15 4.418 0.017 0.200
H16 0.470 -2.080 1.593
H17 -4.009 -3.865 4.666
H18 -0.615 0.951 -6.055
C19 2.592 0.821 -0.306
H20 -1.380 -2.953 5.957
C21 -0.420 1.316 -4.042

Bonds of each atom but hydrogen, with their lengths:
O1: C13 2.306
C4: H2 2.060, H3 2.062, C13 2.875, N14 2.759
C5: H7 2.045, H8 2.045, C9 2.520
C9: C5 2.520, C19 2.848, C21 2.831
N10: C13 2.549, H16 1.905, C19 2.737
C13: O1 2.306, C4 2.875, N10 2.549
N14: C4 2.759, H17 1.907, H20 1.911
C19: H6 2.060, C9 2.848, N10 2.737, H15 2.058
C21: C9 2.831, H11 2.061, H12 2.062, H18 2.055

Double bonds: O1=C13, C5=C9

SMILES: C=C(C)CNC(=O)CN

Atoms in the order of the SMILES: C5, C9, C21, C19, N10, C13, O1, C4, N14

atom x y z
N1 2.615 3.978 -3.001
H2 -2.654 -6.509 5.122
C3 -2.714 -4.952 3.812
C4 -1.600 -1.435 0.998
S5 0.021 -3.501 2.910
C6 -1.419 2.207 -2.015
C7 3.576 2.233 -1.447
N8 2.293 0.488 -0.149
H9 -3.444 2.221 -2.262
H10 -0.701 5.329 -4.509
H11 -6.706 -4.553 3.028
C12 -4.801 -3.905 2.700
C13 6.274 2.230 -1.129
H14 -5.526 -0.794 0.020
C15 -0.221 0.471 -0.431
C16 8.534 2.223 -0.856
C17 -4.158 -1.877 1.078
C18 0.104 3.927 -3.256
H19 10.525 2.216 -0.612

Bonds of each atom but hydrogen, with their lengths:
N1: C7 2.527, C18 2.524
C3: H2 2.036, S5 3.225, C12 2.586
C4: S5 3.248, C15 2.753, C17 2.597
S5: C3 3.225, C4 3.248
C6: H9 2.040, C15 2.638, C18 2.611
C7: N1 2.527, N8 2.525, C13 2.717
N8: C7 2.525, C15 2.530
C12: C3 2.586, H11 2.039, C17 2.675
C13: C7 2.717, C16 2.276
C15: C4 2.753, C6 2.638, N8 2.530
C16: C13 2.276, H19 2.006
C17: C4 2.597, C12 2.675, H14 2.041
C18: N1 2.524, C6 2.611, H10 2.045

Triple bond: C13#C16
Aromatic bonds: N1:C7, N1:C18, C3:S5, C3:C12, C4:S5, C4:C17, C6:C15, C6:C18, C7:N8, N8:C15, C12:C17

SMILES: C#Cc1nccc(-c2cccs2)n1

Atoms in the order of the SMILES: C16, C13, C7, N1, C18, C6, C15, C4, C17, C12, C3, S5, N8